**Geometry of CC(=O)[C@H]1C[C@H](c2ccccc2)OC1=O, C12H12O3 (calculated, isolated molecules, Å, at the energy minimum)**

27
CC(=O)[C@H]1C[C@H](c2ccccc2)OC1=O C12H12O3
C 0.42 -0.23 0.14
C -0.08 -1.58 -0.27
H -1.88 -1.48 0.89
H 1.63 -1.98 -1.51
C -1.79 -3.29 -0.26
H -2.73 -3.66 0.10
H 0.51 4.86 0.65
H -1.42 -5.00 -1.51
H 0.75 3.94 2.12
C -1.31 -2.06 0.18
H -0.99 2.76 0.25
C 1.16 2.87 0.32
O -0.53 1.83 2.73
C -0.16 0.93 -0.67
C -1.04 -4.04 -1.16
C 0.66 -2.35 -1.17
C 1.16 4.13 1.13
C -0.15 2.07 0.33
C 0.18 -3.57 -1.62
H 0.43 1.13 -1.56
C -0.25 1.35 1.67
H 1.51 -0.21 0.09
H 0.77 -4.16 -2.31
O 0.04 0.05 1.50
O 2.12 2.47 -0.30
H 2.17 4.53 1.19
H -1.18 0.69 -0.96

Rotational constants (GHz): 1.574, 0.328, 0.289